## Vibrations, computed (gas phase, harmonic)

### COC(=O)c1cc(O)nc(F)n1, C6H5FN2O3

Frequencies (harmonic, cm-1): 33, 102, 134, 156, 196, 216, 235, 300, 323, 386, 420, 544, 569, 571, 594, 633, 723, 791, 792, 810, 902, 934, 1005, 1038, 1071, 1150, 1186, 1211, 1226, 1300, 1327, 1447, 1463, 1490, 1493, 1498, 1506, 1630, 1667, 1784, 3068, 3152, 3189, 3254, 3775
Zero-point energy: 3.180 eV
Entropy at 298.15 K (vibrations below 60 cm^-1 counted as 60): 420.1 J/(mol K)
Rotational constants (GHz): 1.664, 0.619, 0.452

### C=C[C@H](Cl)CCc1ccco1, C9H11ClO

Frequencies (harmonic, cm-1): 32, 40, 54, 90, 166, 185, 266, 312, 320, 359, 449, 498, 610, 627, 648, 683, 727, 746, 815, 854, 878, 899, 932, 946, 953, 978, 1012, 1020, 1035, 1099, 1116, 1159, 1164, 1186, 1237, 1244, 1270, 1285, 1320, 1330, 1368, 1394, 1426, 1464, 1478, 1482, 1553, 1647, 1692, 3042, 3056, 3088, 3102, 3119, 3148, 3166, 3243, 3257, 3268, 3292
Zero-point energy: 4.887 eV
Entropy at 298.15 K (vibrations below 60 cm^-1 counted as 60): 439.1 J/(mol K)
Rotational constants (GHz): 1.490, 0.576, 0.517

### O=C(Cc1ccccc1)/N=C/c1ccc(F)cc1, C15H12FNO

Frequencies (harmonic, cm-1): 9, 14, 18, 63, 68, 84, 115, 192, 207, 262, 284, 347, 372, 410, 418, 426, 446, 482, 518, 539, 559, 628, 636, 644, 705, 718, 736, 770, 796, 833, 847, 860, 861, 868, 908, 934, 961, 970, 989, 992, 1006, 1013, 1019, 1032, 1050, 1095, 1111, 1137, 1171, 1174, 1200, 1222, 1238, 1264, 1281, 1309, 1320, 1330, 1333, 1364, 1404, 1449, 1477, 1489, 1532, 1552, 1633, 1638, 1652, 1655, 1686, 1760, 3057, 3074, 3138, 3174, 3177, 3185, 3188, 3197, 3205, 3208, 3220, 3221
Zero-point energy: 6.331 eV
Entropy at 298.15 K (vibrations below 60 cm^-1 counted as 60): 526.0 J/(mol K)
Rotational constants (GHz): 0.721, 0.207, 0.182

### O=C(Cc1ccccc1)/N=C\c1ccc(F)cc1, C15H12FNO

Frequencies (harmonic, cm-1): 30, 43, 56, 62, 77, 112, 141, 172, 230, 281, 310, 359, 399, 409, 411, 422, 439, 492, 512, 532, 603, 628, 637, 662, 703, 714, 731, 759, 789, 826, 831, 850, 856, 860, 874, 930, 948, 960, 981, 987, 996, 1005, 1019, 1033, 1050, 1096, 1118, 1141, 1173, 1181, 1199, 1221, 1226, 1242, 1270, 1310, 1323, 1331, 1334, 1363, 1416, 1456, 1472, 1488, 1532, 1551, 1632, 1637, 1652, 1654, 1716, 1752, 3062, 3100, 3128, 3171, 3174, 3183, 3185, 3194, 3205, 3210, 3218, 3222
Zero-point energy: 6.339 eV
Entropy at 298.15 K (vibrations below 60 cm^-1 counted as 60): 515.5 J/(mol K)
Rotational constants (GHz): 0.592, 0.405, 0.310

### N/N=C/C=C/F, C3H5FN2

Frequencies (harmonic, cm-1): 120, 152, 231, 364, 390, 411, 439, 631, 744, 832, 927, 957, 1102, 1171, 1184, 1254, 1266, 1340, 1430, 1648, 1670, 1713, 3048, 3210, 3214, 3469, 3632
Zero-point energy: 2.266 eV
Entropy at 298.15 K (vibrations below 60 cm^-1 counted as 60): 328.4 J/(mol K)
Rotational constants (GHz): 31.642, 1.259, 1.213

### N/N=C/C=C\F, C3H5FN2

Frequencies (harmonic, cm-1): 138, 144, 223, 330, 396, 513, 536, 702, 736, 785, 923, 946, 1013, 1132, 1178, 1242, 1267, 1369, 1454, 1638, 1668, 1709, 3084, 3214, 3243, 3474, 3640
Zero-point energy: 2.275 eV
Entropy at 298.15 K (vibrations below 60 cm^-1 counted as 60): 328.3 J/(mol K)
Rotational constants (GHz): 12.994, 1.595, 1.423